Calculated enthalpies of homolysis (isolated molecules, 298.15 K, some bonds left out, machine-learned potential, ±2 kJ/mol):

COC(O)C(=O)OCF:

{"bond": "C-F", "radicals_formed": "[CH2]OC(=O)C(O)OC + [F]", "enthalpy_of_homolysis_kj_per_mol": 480.2}
{"bond": "O-H", "radicals_formed": "COC([O])C(=O)OCF + [H]", "enthalpy_of_homolysis_kj_per_mol": 456.2}
{"bond": "C-H", "radicals_formed": "COC(O)C(=O)O[CH]F + [H]", "enthalpy_of_homolysis_kj_per_mol": 426.5}
{"bond": "C-H", "radicals_formed": "[CH2]OC(O)C(=O)OCF + [H]", "enthalpy_of_homolysis_kj_per_mol": 411.6}
{"bond": "C-O", "radicals_formed": "COC(O)[C]=O + [O]CF", "enthalpy_of_homolysis_kj_per_mol": 401.5}
{"bond": "C-O", "radicals_formed": "CO[CH]C(=O)OCF + [OH]", "enthalpy_of_homolysis_kj_per_mol": 373.7}
{"bond": "C-C", "radicals_formed": "CO[CH]O + O=[C]OCF", "enthalpy_of_homolysis_kj_per_mol": 369.8}
{"bond": "C-O", "radicals_formed": "[CH3] + [O]C(O)C(=O)OCF", "enthalpy_of_homolysis_kj_per_mol": 358.5}
{"bond": "C-H", "radicals_formed": "CO[C](O)C(=O)OCF + [H]", "enthalpy_of_homolysis_kj_per_mol": 350.7}
{"bond": "C-O", "radicals_formed": "C[O] + O=C([CH]O)OCF", "enthalpy_of_homolysis_kj_per_mol": 314.0}

COC(O)C(=O)OCN:

{"bond": "O-H", "radicals_formed": "COC([O])C(=O)OCN + [H]", "enthalpy_of_homolysis_kj_per_mol": 461.2}
{"bond": "N-H", "radicals_formed": "COC(O)C(=O)OC[NH] + [H]", "enthalpy_of_homolysis_kj_per_mol": 435.8}
{"bond": "C-O", "radicals_formed": "COC(O)[C]=O + NC[O]", "enthalpy_of_homolysis_kj_per_mol": 425.8}
{"bond": "C-H", "radicals_formed": "[CH2]OC(O)C(=O)OCN + [H]", "enthalpy_of_homolysis_kj_per_mol": 408.5}
{"bond": "C-H", "radicals_formed": "COC(O)C(=O)O[CH]N + [H]", "enthalpy_of_homolysis_kj_per_mol": 406.8}
{"bond": "C-N", "radicals_formed": "[CH2]OC(=O)C(O)OC + [NH2]", "enthalpy_of_homolysis_kj_per_mol": 382.9}
{"bond": "C-O", "radicals_formed": "CO[CH]C(=O)OCN + [OH]", "enthalpy_of_homolysis_kj_per_mol": 380.7}
{"bond": "C-C", "radicals_formed": "CO[CH]O + NCO[C]=O", "enthalpy_of_homolysis_kj_per_mol": 367.8}
{"bond": "C-H", "radicals_formed": "CO[C](O)C(=O)OCN + [H]", "enthalpy_of_homolysis_kj_per_mol": 358.0}
{"bond": "C-O", "radicals_formed": "[CH3] + NCOC(=O)C([O])O", "enthalpy_of_homolysis_kj_per_mol": 354.5}
{"bond": "C-O", "radicals_formed": "C[O] + NCOC(=O)[CH]O", "enthalpy_of_homolysis_kj_per_mol": 318.3}

COC(O)C(=O)OCO:

{"bond": "O-H", "radicals_formed": "COC([O])C(=O)OCO + [H]", "enthalpy_of_homolysis_kj_per_mol": 463.1}
{"bond": "O-H", "radicals_formed": "COC(O)C(=O)OC[O] + [H]", "enthalpy_of_homolysis_kj_per_mol": 449.8}
{"bond": "C-O", "radicals_formed": "[CH2]OC(=O)C(O)OC + [OH]", "enthalpy_of_homolysis_kj_per_mol": 421.8}
{"bond": "C-O", "radicals_formed": "COC(O)[C]=O + [O]CO", "enthalpy_of_homolysis_kj_per_mol": 421.8}
{"bond": "C-H", "radicals_formed": "COC(O)C(=O)O[CH]O + [H]", "enthalpy_of_homolysis_kj_per_mol": 412.4}
{"bond": "C-H", "radicals_formed": "[CH2]OC(O)C(=O)OCO + [H]", "enthalpy_of_homolysis_kj_per_mol": 409.6}
{"bond": "C-O", "radicals_formed": "CO[CH]C(=O)OCO + [OH]", "enthalpy_of_homolysis_kj_per_mol": 375.5}
{"bond": "C-C", "radicals_formed": "CO[CH]O + O=[C]OCO", "enthalpy_of_homolysis_kj_per_mol": 374.4}
{"bond": "C-O", "radicals_formed": "[CH3] + [O]C(O)C(=O)OCO", "enthalpy_of_homolysis_kj_per_mol": 357.9}
{"bond": "C-H", "radicals_formed": "CO[C](O)C(=O)OCO + [H]", "enthalpy_of_homolysis_kj_per_mol": 352.6}
{"bond": "C-O", "radicals_formed": "C[O] + O=C([CH]O)OCO", "enthalpy_of_homolysis_kj_per_mol": 315.2}

COC(O)C(=O)OCS:

{"bond": "O-H", "radicals_formed": "COC([O])C(=O)OCS + [H]", "enthalpy_of_homolysis_kj_per_mol": 455.4}
{"bond": "C-O", "radicals_formed": "COC(O)[C]=O + [O]CS", "enthalpy_of_homolysis_kj_per_mol": 423.2}
{"bond": "C-H", "radicals_formed": "[CH2]OC(O)C(=O)OCS + [H]", "enthalpy_of_homolysis_kj_per_mol": 411.0}
{"bond": "C-H", "radicals_formed": "COC(O)C(=O)O[CH]S + [H]", "enthalpy_of_homolysis_kj_per_mol": 406.2}
{"bond": "C-O", "radicals_formed": "CO[CH]C(=O)OCS + [OH]", "enthalpy_of_homolysis_kj_per_mol": 376.2}
{"bond": "C-C", "radicals_formed": "CO[CH]O + O=[C]OCS", "enthalpy_of_homolysis_kj_per_mol": 373.9}
{"bond": "S-H", "radicals_formed": "COC(O)C(=O)OC[S] + [H]", "enthalpy_of_homolysis_kj_per_mol": 367.6}
{"bond": "C-O", "radicals_formed": "[CH3] + [O]C(O)C(=O)OCS", "enthalpy_of_homolysis_kj_per_mol": 357.6}
{"bond": "C-H", "radicals_formed": "CO[C](O)C(=O)OCS + [H]", "enthalpy_of_homolysis_kj_per_mol": 353.8}
{"bond": "C-O", "radicals_formed": "C[O] + O=C([CH]O)OCS", "enthalpy_of_homolysis_kj_per_mol": 315.8}
{"bond": "C-S", "radicals_formed": "[CH2]OC(=O)C(O)OC + [SH]", "enthalpy_of_homolysis_kj_per_mol": 312.8}

COCOC(=O)C(O)F:

{"bond": "O-H", "radicals_formed": "COCOC(=O)C([O])F + [H]", "enthalpy_of_homolysis_kj_per_mol": 456.1}
{"bond": "C-F", "radicals_formed": "COCOC(=O)[CH]O + [F]", "enthalpy_of_homolysis_kj_per_mol": 428.3}
{"bond": "C-O", "radicals_formed": "COC[O] + O=[C]C(O)F", "enthalpy_of_homolysis_kj_per_mol": 413.8}
{"bond": "C-H", "radicals_formed": "CO[CH]OC(=O)C(O)F + [H]", "enthalpy_of_homolysis_kj_per_mol": 413.2}
{"bond": "C-H", "radicals_formed": "[CH2]OCOC(=O)C(O)F + [H]", "enthalpy_of_homolysis_kj_per_mol": 411.9}
{"bond": "C-O", "radicals_formed": "COCOC(=O)[CH]F + [OH]", "enthalpy_of_homolysis_kj_per_mol": 410.2}
{"bond": "C-H", "radicals_formed": "COCOC(=O)[C](O)F + [H]", "enthalpy_of_homolysis_kj_per_mol": 384.5}
{"bond": "C-O", "radicals_formed": "C[O] + [CH2]OC(=O)C(O)F", "enthalpy_of_homolysis_kj_per_mol": 376.1}
{"bond": "C-C", "radicals_formed": "COCO[C]=O + O[CH]F", "enthalpy_of_homolysis_kj_per_mol": 373.9}
{"bond": "C-O", "radicals_formed": "[CH3] + [O]COC(=O)C(O)F", "enthalpy_of_homolysis_kj_per_mol": 350.1}

COCOC(=O)C(O)O:

{"bond": "O-H", "radicals_formed": "COCOC(=O)C([O])O + [H]", "enthalpy_of_homolysis_kj_per_mol": 446.7}
{"bond": "C-H", "radicals_formed": "CO[CH]OC(=O)C(O)O + [H]", "enthalpy_of_homolysis_kj_per_mol": 411.8}
{"bond": "C-H", "radicals_formed": "[CH2]OCOC(=O)C(O)O + [H]", "enthalpy_of_homolysis_kj_per_mol": 411.2}
{"bond": "C-O", "radicals_formed": "COC[O] + O=[C]C(O)O", "enthalpy_of_homolysis_kj_per_mol": 409.6}
{"bond": "C-O", "radicals_formed": "C[O] + [CH2]OC(=O)C(O)O", "enthalpy_of_homolysis_kj_per_mol": 373.7}
{"bond": "C-C", "radicals_formed": "COCO[C]=O + O[CH]O", "enthalpy_of_homolysis_kj_per_mol": 372.8}
{"bond": "C-O", "radicals_formed": "COCOC(=O)[CH]O + [OH]", "enthalpy_of_homolysis_kj_per_mol": 353.1}
{"bond": "C-H", "radicals_formed": "COCOC(=O)[C](O)O + [H]", "enthalpy_of_homolysis_kj_per_mol": 349.9}
{"bond": "C-O", "radicals_formed": "[CH3] + [O]COC(=O)C(O)O", "enthalpy_of_homolysis_kj_per_mol": 349.2}

COCOC(=O)C(O)S:

{"bond": "O-H", "radicals_formed": "COCOC(=O)C([O])S + [H]", "enthalpy_of_homolysis_kj_per_mol": 449.1}
{"bond": "C-H", "radicals_formed": "[CH2]OCOC(=O)C(O)S + [H]", "enthalpy_of_homolysis_kj_per_mol": 412.7}
{"bond": "C-H", "radicals_formed": "CO[CH]OC(=O)C(O)S + [H]", "enthalpy_of_homolysis_kj_per_mol": 410.8}
{"bond": "C-O", "radicals_formed": "COC[O] + O=[C]C(O)S", "enthalpy_of_homolysis_kj_per_mol": 409.5}
{"bond": "C-O", "radicals_formed": "C[O] + [CH2]OC(=O)C(O)S", "enthalpy_of_homolysis_kj_per_mol": 374.2}
{"bond": "S-H", "radicals_formed": "COCOC(=O)C(O)[S] + [H]", "enthalpy_of_homolysis_kj_per_mol": 367.0}
{"bond": "C-C", "radicals_formed": "COCO[C]=O + O[CH]S", "enthalpy_of_homolysis_kj_per_mol": 351.4}
{"bond": "C-O", "radicals_formed": "[CH3] + [O]COC(=O)C(O)S", "enthalpy_of_homolysis_kj_per_mol": 348.5}
{"bond": "C-H", "radicals_formed": "COCOC(=O)[C](O)S + [H]", "enthalpy_of_homolysis_kj_per_mol": 339.8}
{"bond": "C-O", "radicals_formed": "COCOC(=O)[CH]S + [OH]", "enthalpy_of_homolysis_kj_per_mol": 336.6}
{"bond": "C-S", "radicals_formed": "COCOC(=O)[CH]O + [SH]", "enthalpy_of_homolysis_kj_per_mol": 246.2}

CSC(O)C(=O)OCS:

{"bond": "O-H", "radicals_formed": "CSC([O])C(=O)OCS + [H]", "enthalpy_of_homolysis_kj_per_mol": 441.8}
{"bond": "C-O", "radicals_formed": "CSC(O)[C]=O + [O]CS", "enthalpy_of_homolysis_kj_per_mol": 419.6}
{"bond": "C-H", "radicals_formed": "CSC(O)C(=O)O[CH]S + [H]", "enthalpy_of_homolysis_kj_per_mol": 406.3}
{"bond": "C-H", "radicals_formed": "[CH2]SC(O)C(=O)OCS + [H]", "enthalpy_of_homolysis_kj_per_mol": 397.7}
{"bond": "S-H", "radicals_formed": "CSC(O)C(=O)OC[S] + [H]", "enthalpy_of_homolysis_kj_per_mol": 365.3}
{"bond": "C-C", "radicals_formed": "CS[CH]O + O=[C]OCS", "enthalpy_of_homolysis_kj_per_mol": 360.5}
{"bond": "C-O", "radicals_formed": "CS[CH]C(=O)OCS + [OH]", "enthalpy_of_homolysis_kj_per_mol": 339.7}
{"bond": "C-H", "radicals_formed": "CS[C](O)C(=O)OCS + [H]", "enthalpy_of_homolysis_kj_per_mol": 337.0}
{"bond": "C-O", "radicals_formed": "CSC(O)C([O])=O + [CH2]S", "enthalpy_of_homolysis_kj_per_mol": 334.0}
{"bond": "C-S", "radicals_formed": "[CH3] + O=C(OCS)C(O)[S]", "enthalpy_of_homolysis_kj_per_mol": 317.1}
{"bond": "C-S", "radicals_formed": "[CH2]OC(=O)C(O)SC + [SH]", "enthalpy_of_homolysis_kj_per_mol": 312.1}
{"bond": "C-S", "radicals_formed": "C[S] + O=C([CH]O)OCS", "enthalpy_of_homolysis_kj_per_mol": 241.3}